Conformers, computed (isolated molecules, atoms numbered as in the SMILES, hydrogens last, ±0.004 eV)

C=CCC#CCCc1ccccc1:

| conformer | shape | energy above the lowest (eV) |
| --- | --- | --- |
| 1 | C1-C2-C3-C4 2°; C5-C6-C7-C8 -64°; C6-C7-C8-C9 99° | 0.000 |
| 2 | C1-C2-C3-C4 -1°; C5-C6-C7-C8 -64°; C6-C7-C8-C9 -86° | 0.035 |
| 3 | C1-C2-C3-C4 0°; C5-C6-C7-C8 179°; C6-C7-C8-C9 -88° | 0.037 |
| 4 | C1-C2-C3-C4 1°; C5-C6-C7-C8 179°; C6-C7-C8-C9 89° | 0.037 |
| 5 | C1-C2-C3-C4 -119°; C5-C6-C7-C8 63°; C6-C7-C8-C9 -89° | 0.051 |

C=C(CO/C=C/CF)NC(C)=O:

| conformer | shape | energy above the lowest (eV) |
| --- | --- | --- |
| 1 | C1-C2-C3-O4 -136°; C2-C3-O4-C5 -179°; C3-O4-C5-C6 0°; C5-C6-C7-F8 111°; C1-C2-N9-C10 -4° | 0.000 |
| 2 | C1-C2-C3-O4 -137°; C2-C3-O4-C5 65°; C3-O4-C5-C6 180°; C5-C6-C7-F8 -113°; C1-C2-N9-C10 1° | 0.024 |
| 3 | C1-C2-C3-O4 146°; C2-C3-O4-C5 -74°; C3-O4-C5-C6 3°; C5-C6-C7-F8 -2°; C1-C2-N9-C10 0° | 0.040 |
| 4 | C1-C2-C3-O4 -2°; C2-C3-O4-C5 180°; C3-O4-C5-C6 0°; C5-C6-C7-F8 -111°; C1-C2-N9-C10 -175° | 0.050 |
| 5 | C1-C2-C3-O4 -137°; C2-C3-O4-C5 -178°; C3-O4-C5-C6 -2°; C5-C6-C7-F8 -3°; C1-C2-N9-C10 -6° | 0.056 |